**Reaction energies (calculated, gas phase, 298.15 K, ±0.9 kcal/mol)**

reaction	reaction enthalpy (kcal/mol)	ΔG (kcal/mol)
N#Cc1ccc2cc(C3CC3)oc2c1 + ClCl -> N#Cc1ccc2c(Cl)c(C3CC3)oc2c1 + Cl	-25.8	-25.1
Nc1ccc(COCOCCF)cc1 + O[N+](=O)[O-] -> Nc1ccc(COCOCCF)cc1[N+](=O)[O-] + O	-31.8	-29.8